Conformers of CN(C)C[C@H](O)[C@H](O)CC(=O)O (computed, isolated molecules, atoms numbered as in the SMILES, hydrogens last, from a machine-learned potential, ±0.4 kJ/mol)

conformer	shape	ΔE (kJ/mol)
1	C1-N2-C4-C5 -77°; N2-C4-C5-O6 -46°; C4-C5-O6-H22 29°; C4-C5-C7-O8 67°; C5-C7-O8-H24 40°; hydrogen bond O6-H···N2 2.03 Å; hydrogen bond O8-H···O6 2.13 Å; hydrogen bond O12-H···O8 1.78 Å	0.0
2	C1-N2-C4-C5 161°; N2-C4-C5-O6 -45°; C4-C5-O6-H22 28°; C4-C5-C7-O8 65°; C5-C7-O8-H24 50°; hydrogen bond O6-H···N2 2.04 Å; hydrogen bond O8-H···O6 2.20 Å; hydrogen bond O12-H···O8 1.82 Å	1.1
3	C1-N2-C4-C5 -77°; N2-C4-C5-O6 -51°; C4-C5-O6-H22 34°; C4-C5-C7-O8 177°; C5-C7-O8-H24 -44°; hydrogen bond O6-H···N2 2.12 Å; hydrogen bond O8-H···O6 2.17 Å	4.8
4	C1-N2-C4-C5 162°; N2-C4-C5-O6 -46°; C4-C5-O6-H22 28°; C4-C5-C7-O8 -59°; C5-C7-O8-H24 -179°; hydrogen bond O6-H···N2 2.07 Å	4.8
5	C1-N2-C4-C5 -77°; N2-C4-C5-O6 -50°; C4-C5-O6-H22 30°; C4-C5-C7-O8 178°; C5-C7-O8-H24 -58°; hydrogen bond O6-H···N2 2.11 Å	6.6